# Computed reaction thermochemistry (gas phase, 298.15 K, ±0.6 kcal/mol)

reaction,type,heat of reaction (kcal/mol),ΔG (kcal/mol)
C#CC(C=O)CN + [H][H] = C#CC(CN)CO,reverse of the loss of hydrogen from the alcohol,-19.6,-10.2
C#CC(Cl)(CN)CO + Cl = C#CC(CN)CO + ClCl,reverse of the chlorination of a saturated carbon,29.0,28.3
C#CC(CO)C(N)Cl + Cl = C#CC(CN)CO + ClCl,reverse of the chlorination of a saturated carbon,34.0,33.4
C#CCCN + CCO = C#CC(CN)CO + C,reverse of the exchange of groups with methane,-5.4,-2.4
OC1CCCCNC1 + Cl = ClC1CCCCNC1 + O,reverse of the exchange of chlorine for hydroxyl,-3.4,-4.4
ClC1CCCCNC1Cl + Cl = ClC1CCCCNC1 + ClCl,reverse of the chlorination of a saturated carbon,34.0,33.3
C1=CNCCCC1 + Cl = ClC1CCCCNC1,reverse of the loss of hydrogen chloride,-9.9,1.2
ClC1CCC(Cl)CNC1 + Cl = ClC1CCCCNC1 + ClCl,reverse of the chlorination of a saturated carbon,32.2,31.5
O=S(=O)(O)CC1(Cl)CO1 + Cl = O=S(=O)(O)CC1CO1 + ClCl,reverse of the chlorination of a saturated carbon,27.4,27.6
O=S(=O)(O)CC(O)CO = O=S(=O)(O)CC1CO1 + O,reverse of the opening of the epoxide with water,26.9,15.4
O=S(=O)(O)C(Cl)C1CO1 + Cl = O=S(=O)(O)CC1CO1 + ClCl,reverse of the chlorination of a saturated carbon,22.8,22.2
CC1CO1 + CS(=O)(=O)O = O=S(=O)(O)CC1CO1 + C,reverse of the exchange of groups with methane,-3.7,-0.4
CCF + NC=S = NC(=S)CF + C,reverse of the exchange of groups with methane,-6.9,-4.9
NC(=S)C(F)Cl + Cl = NC(=S)CF + ClCl,reverse of the chlorination of a saturated carbon,26.6,26.1
O=[N+]([O-])C(Cl)PCl + Cl = O=[N+]([O-])CPCl + ClCl,reverse of the chlorination of a saturated carbon,23.1,22.5
NCPCl + 2 O = O=[N+]([O-])CPCl + 3 [H][H],reverse of the reduction of the nitro group with hydrogen,106.4,102.9
O=CCC(=O)C(=O)CCO + [H][H] = O=CCC(=O)C(O)CCO,reverse of the loss of hydrogen from the alcohol,-19.7,-10.7
O=C(CC=NO)C(O)CCO + O = O=CCC(=O)C(O)CCO + NO,reverse of the oxime formation,11.9,10.2
C=CC(O)C(=O)CC=O + O = O=CCC(=O)C(O)CCO,reverse of the loss of water,-12.5,-1.1
O=CCC(O)(O)C(O)CCO = O=CCC(=O)C(O)CCO + O,reverse of the hydration of the carbonyl group,8.0,-4.3